Isomers (computed, isolated molecules, 298.15 K)

**C16H13N3OS (±1.3 kJ/mol)**

| isomer | ΔH relative to the lowest isomer listed (kJ/mol) |
| --- | --- |
| C#CNc1cnsc1/C=N\c1cc2c(c(C(C)=O)c1)CC2 | 31 |
| C#CNc1cnsc1/C=N/c1cc2c(c(C(C)=O)c1)CC2 | 0 |

**C15H13NS (±3 kJ/mol)**

| isomer | ΔH relative to the lowest isomer listed (kJ/mol) |
| --- | --- |
| Sc1ccc2c(Cc3ccccc3)c[nH]c2c1 | 0 |
| c1ccc(Cc2ccc(-c3cccs3)[nH]2)cc1 | 36 |

**C5H12N2O (±0.8 kJ/mol)**

| isomer | ΔH relative to the lowest isomer listed (kJ/mol) |
| --- | --- |
| N[C@@H]1CCC[C@@H](O)N1 | 1 |
| N[C@@H]1CCC[C@H](O)N1 | 0 |

**C9H13NO3 (±2 kJ/mol)**

| isomer | ΔH relative to the lowest isomer listed (kJ/mol) |
| --- | --- |
| CC(=O)O[C@@](O)(C#N)CC1CCC1 | 122 |
| O=C1CC[C@@H]([N+](=O)[O-])C[C@@H]1C1CC1 | 369 |
| CC(=O)N[C@@H]1CC[C@H](C(C)=O)C1=O | 0 |

**C14H33N3O2Si (±1.3 kJ/mol)**

| isomer | ΔH relative to the lowest isomer listed (kJ/mol) |
| --- | --- |
| CCO[C@@H]1[C@@H](C(C)C)CNC[C@@H]1[Si@](C)(CNC)CNO | 20 |
| CCO[C@@H]1[C@@H](C(C)C)CNC[C@H]1[Si@@](C)(CNC)CNO | 14 |
| CCO[C@@H]1[C@@H](C(C)C)CNC[C@@H]1[Si@@](C)(CNC)CNO | 0 |
| CCO[C@@H]1[C@@H](C(C)C)CNC[C@H]1[Si@](C)(CNC)CNO | 13 |

**C6H3FN2 (±1.7 kJ/mol)**

| isomer | ΔH relative to the lowest isomer listed (kJ/mol) |
| --- | --- |
| N#Cc1cnccc1F | 0 |
| N#Cc1ccc(F)cn1 | 4 |